# Reaction enthalpies from bond strengths (calculated, gas phase, 298.15 K, bond dissociation enthalpies in kcal/mol, from a machine-learned potential, ±0.6 kcal/mol)

CC(=O)C(O)(C#N)C[N+](=O)[O-] + chloromethane (CCl) -> CC[N+](=O)[O-] + CC(=O)C(O)(Cl)C#N: ΔH -1.3 kcal/mol
  broken: C-C in CC(=O)C(O)(C#N)C[N+](=O)[O-] 64.7, C-Cl in chloromethane (CCl) 83.6
  formed: C-C in CC[N+](=O)[O-] 91.1, C-Cl in CC(=O)C(O)(Cl)C#N 58.5

CC(=O)OC(O)(C#N)Cc1ccncc1 + ammonia (N) -> N#CN + CC(=O)OC(O)Cc1ccncc1: ΔH 3.3 kcal/mol
  broken: C-C in CC(=O)OC(O)(C#N)Cc1ccncc1 110.5, N-H in ammonia (N) 107.2
  formed: C-N in N#CN 116.9, C-H in CC(=O)OC(O)Cc1ccncc1 97.5

CC(=O)OCC(O)(C#N)[N+](=O)[O-] + hydrogen bromide (Br) -> CC(=O)OCBr + N#CC(O)[N+](=O)[O-]: ΔH 13.0 kcal/mol
  broken: C-C in CC(=O)OCC(O)(C#N)[N+](=O)[O-] 75.1, Br-H in hydrogen bromide (Br) 87.2
  formed: C-Br in CC(=O)OCBr 66.2, C-H in N#CC(O)[N+](=O)[O-] 83.1